**Conformers, calculated (gas phase, atoms numbered as in the SMILES, hydrogens last, ±0.4 kJ/mol)**

C=Cn1nnnc1N(C)CCO

conformer: shape | relative energy (kJ/mol)
1: C1-C2-N3-N4 -10°; N6-C7-N8-C9 -9°; C7-N8-C10-C11 145°; N8-C10-C11-O12 -58°; C10-C11-O12-H23 60° | 0.0
2: C1-C2-N3-N4 20°; N6-C7-N8-C9 -121°; C7-N8-C10-C11 -70°; N8-C10-C11-O12 92°; C10-C11-O12-H23 -51°; hydrogen bond O12-H···N6 1.92 Å | 1.6
3: C1-C2-N3-N4 14°; N6-C7-N8-C9 -112°; C7-N8-C10-C11 74°; N8-C10-C11-O12 62°; C10-C11-O12-H23 -52° | 4.4
4: C1-C2-N3-N4 -166°; N6-C7-N8-C9 -113°; C7-N8-C10-C11 73°; N8-C10-C11-O12 61°; C10-C11-O12-H23 -55° | 5.6
5: C1-C2-N3-N4 -12°; N6-C7-N8-C9 -32°; C7-N8-C10-C11 -41°; N8-C10-C11-O12 -55°; C10-C11-O12-H23 81°; hydrogen bond O12-H···N6 2.26 Å | 5.7

Clc1cccc(/C=C\c2cccs2)c1

1: C5-C6-C7-C8 -111°; C7-C8-C9-C10 -177° | 0.0
2: C5-C6-C7-C8 -104°; C7-C8-C9-C10 -178° | 0.0
3: C5-C6-C7-C8 136°; C7-C8-C9-C10 -28° | 1.9
4: C5-C6-C7-C8 48°; C7-C8-C9-C10 27° | 2.3

C[Si](C)(C)n1nnc(S)n1

1: C1-Si2-N5-N6 1°; N7-C8-S9-H20 0° | 0.0
2: C1-Si2-N5-N6 180°; N7-C8-S9-H20 0° | 1.7
3: C1-Si2-N5-N6 0°; N7-C8-S9-H20 180° | 1.9
4: C1-Si2-N5-N6 -180°; N7-C8-S9-H20 179° | 3.6